## Effects of one substituent (calculated, isolated molecules, 298.15 K, machine-learned potential, ±0.02 eV)

### Bond dissociation enthalpy

{"substituent": "tert-butyl", "molecule": "CC(=O)OC(O)C(=O)OCC(C)(C)C", "product": "CC(=O)OC([O])C(=O)OCC(C)(C)C + [H]", "bond_dissociation_enthalpy_ev": 4.680}
{"substituent": "phenyl", "molecule": "CC(=O)OC(O)C(=O)OCc1ccccc1", "product": "CC(=O)OC([O])C(=O)OCc1ccccc1 + [H]", "bond_dissociation_enthalpy_ev": 4.684}
{"substituent": "methyl", "molecule": "CCOC(=O)C(O)OC(C)=O", "product": "CCOC(=O)C([O])OC(C)=O + [H]", "bond_dissociation_enthalpy_ev": 4.698}
{"substituent": "carbamoyl", "molecule": "CC(=O)OC(O)C(=O)OCC(N)=O", "product": "CC(=O)OC([O])C(=O)OCC(N)=O + [H]", "bond_dissociation_enthalpy_ev": 4.708}
{"substituent": "vinyl", "molecule": "C=CCOC(=O)C(O)OC(C)=O", "product": "C=CCOC(=O)C([O])OC(C)=O + [H]", "bond_dissociation_enthalpy_ev": 4.713}
{"substituent": "trifluoromethyl", "molecule": "CC(=O)OC(O)C(=O)OCC(F)(F)F", "product": "CC(=O)OC([O])C(=O)OCC(F)(F)F + [H]", "bond_dissociation_enthalpy_ev": 4.727}
{"substituent": "cyano", "molecule": "CC(=O)OC(O)C(=O)OCC#N", "product": "CC(=O)OC([O])C(=O)OCC#N + [H]", "bond_dissociation_enthalpy_ev": 4.755}
{"substituent": "acetamido", "molecule": "CC(=O)NCOC(=O)C(O)OC(C)=O", "product": "CC(=O)NCOC(=O)C([O])OC(C)=O + [H]", "bond_dissociation_enthalpy_ev": 4.767}

{"substituent": "carbamoyl", "molecule": "C#CN1CCC(C(N)=O)CC1=O", "product": "C#CN1C[CH]C(C(N)=O)CC1=O + [H]", "bond_dissociation_enthalpy_ev": 4.309}
{"substituent": "formyl", "molecule": "C#CN1CCC(C=O)CC1=O", "product": "C#CN1C[CH]C(C=O)CC1=O + [H]", "bond_dissociation_enthalpy_ev": 4.336}
{"substituent": "methyl", "molecule": "C#CN1CCC(C)CC1=O", "product": "C#CN1C[CH]C(C)CC1=O + [H]", "bond_dissociation_enthalpy_ev": 4.337}
{"substituent": "hydroxymethyl", "molecule": "C#CN1CCC(CO)CC1=O", "product": "C#CN1C[CH]C(CO)CC1=O + [H]", "bond_dissociation_enthalpy_ev": 4.349}
{"substituent": "acetamido", "molecule": "C#CN1CCC(NC(C)=O)CC1=O", "product": "C#CN1C[CH]C(NC(C)=O)CC1=O + [H]", "bond_dissociation_enthalpy_ev": 4.359}
{"substituent": "acetoxy", "molecule": "C#CN1CCC(OC(C)=O)CC1=O", "product": "C#CN1C[CH]C(OC(C)=O)CC1=O + [H]", "bond_dissociation_enthalpy_ev": 4.367}
{"substituent": "fluoro", "molecule": "C#CN1CCC(F)CC1=O", "product": "C#CN1C[CH]C(F)CC1=O + [H]", "bond_dissociation_enthalpy_ev": 4.394}
{"substituent": "methoxy", "molecule": "C#CN1CCC(OC)CC1=O", "product": "C#CN1C[CH]C(OC)CC1=O + [H]", "bond_dissociation_enthalpy_ev": 4.397}

### Hydrolysis of the C(=O)-O bond with O

{"substituent": "chloro", "molecule": "NC(C=O)C(=O)OCCl", "product": "NC(C=O)C(=O)O + OCCl", "reaction_enthalpy_ev": -0.104}
{"substituent": "acetyl", "molecule": "CC(=O)COC(=O)C(N)C=O", "product": "CC(=O)CO + NC(C=O)C(=O)O", "reaction_enthalpy_ev": -0.047}
{"substituent": "trifluoromethyl", "molecule": "NC(C=O)C(=O)OCC(F)(F)F", "product": "NC(C=O)C(=O)O + OCC(F)(F)F", "reaction_enthalpy_ev": -0.032}
{"substituent": "carboxy", "molecule": "NC(C=O)C(=O)OCC(=O)O", "product": "NC(C=O)C(=O)O + O=C(O)CO", "reaction_enthalpy_ev": -0.003}
{"substituent": "hydroxy", "molecule": "NC(C=O)C(=O)OCO", "product": "NC(C=O)C(=O)O + OCO", "reaction_enthalpy_ev": 0.057}
{"substituent": "H", "molecule": "COC(=O)C(N)C=O", "product": "CO + NC(C=O)C(=O)O", "reaction_enthalpy_ev": 0.142}
{"substituent": "hydroxymethyl", "molecule": "NC(C=O)C(=O)OCCO", "product": "NC(C=O)C(=O)O + OCCO", "reaction_enthalpy_ev": 0.143}
{"substituent": "dimethylamino", "molecule": "CN(C)COC(=O)C(N)C=O", "product": "CN(C)CO + NC(C=O)C(=O)O", "reaction_enthalpy_ev": 0.152}